**Isomers (calculated, gas phase, 298.15 K)**

C8H13NS (±0.009 eV):

| isomer | relative enthalpy (eV) |
| --- | --- |
| CS[C@@H]1CC[C@H](C#N)CC1 | 0.008 |
| CS[C@@H]1CC[C@@H](C#N)CC1 | 0.000 |

C12H9N3O3 (±0.012 eV):

| isomer | relative enthalpy (eV) |
| --- | --- |
| O=C(Oc1ccccc1)c1cnncc1/C=N\O | 0.110 |
| O=C(Oc1ccccc1)c1cnncc1/C=N/O | 0.000 |

C8H13N5S (±0.01 eV):

| isomer | relative enthalpy (eV) |
| --- | --- |
| CC(C)[C@H]1C[C@@H](/N=N/c2ncns2)N1 | 0.039 |
| CC(C)[C@H]1C[C@H](/N=N/c2ncns2)N1 | 0.000 |

C7H8F2 (±0.018 eV):

| isomer | relative enthalpy (eV) |
| --- | --- |
| FC[C@@H]1C=C[C@@H](F)C=C1 | 0.000 |
| C=C/C=C/C=C/C(F)F | 0.270 |

C8H8ClN3O (±0.02 eV):

| isomer | relative enthalpy (eV) |
| --- | --- |
| C#Cc1cc(O)c(Cl)c(CNN)n1 | 2.705 |
| CCOc1cc(Cl)nc2nc[nH]c12 | 0.000 |

C12H16O2 (±0.01 eV):

| isomer | relative enthalpy (eV) |
| --- | --- |
| OC[C@H]1CO[C@H](Cc2ccccc2)C1 | 0.009 |
| OC[C@H]1CO[C@@H](Cc2ccccc2)C1 | 0.000 |